Distorted molecules, computed positions (Å) and forces (kcal/mol/Å, ±0.2). Atoms in the order of the SMILES, hydrogens last

## C=C[C@H](OC/C=C/CF)C1CC1

Energy above the relaxed shape: 184.9 kcal/mol

C1: at (-1.264, -2.939, 1.414); force (1.9, 57.0, 8.6)
C2: at (-0.578, -1.781, 1.579); force (86.1, -117.8, 9.5)
C3: at (-1.110, -0.712, 0.969); force (-50.1, 220.2, -106.2)
O4: at (-0.229, 0.041, -0.173); force (-29.6, -69.2, 61.7)
C5: at (-0.239, -0.878, -1.164); force (35.7, 97.8, -128.5)
C6: at (0.796, -0.074, -2.261); force (-223.0, -331.9, -59.1)
C7: at (1.582, 0.789, -2.119); force (83.6, 303.7, 107.5)
C8: at (2.272, 1.505, -3.166); force (92.6, -123.7, 32.2)
F9: at (3.625, 1.337, -2.537); force (1.3, 12.8, -26.0)
C10: at (-1.098, 0.516, 1.811); force (-59.6, -58.6, 147.0)
C11: at (0.147, 1.404, 2.337); force (-270.8, -16.6, 68.1)
C12: at (-1.144, 1.926, 1.618); force (6.9, 37.3, -43.5)
H13: at (-2.275, -3.159, 1.132); force (-6.2, 19.8, -14.6)
H14: at (-0.834, -3.697, 1.870); force (43.6, -91.8, 43.3)
H15: at (0.618, -1.736, 1.940); force (-85.3, -4.3, -17.4)
H16: at (-2.137, -0.769, 0.354); force (48.1, -11.5, 40.6)
H17: at (0.188, -1.849, -0.981); force (-5.7, -10.6, 4.0)
H18: at (-1.219, -0.792, -1.807); force (31.4, -23.9, 32.3)
H19: at (0.740, -0.675, -3.226); force (3.8, 18.6, 18.9)
H20: at (1.285, 1.474, -1.169); force (37.6, -36.2, -35.5)
H21: at (2.340, 0.845, -4.038); force (-4.9, 18.1, -6.5)
H22: at (2.275, 2.497, -3.290); force (-24.0, 80.9, -13.8)
H23: at (-1.949, 0.152, 2.770); force (62.3, 28.0, -50.4)
H24: at (0.227, 1.487, 3.362); force (-1.0, 7.5, 41.2)
H25: at (0.901, 1.347, 1.853); force (211.6, -15.2, -141.8)
H26: at (-1.904, 2.415, 2.313); force (27.1, -1.9, -39.9)
H27: at (-0.979, 2.133, 0.450); force (-13.2, 11.4, 68.1)

Bond to hydrogen, length, relaxed length, force on H away from its neighbour:
C1–H13 1.072 1.083 5.6
C1–H14 0.984 1.080 109.9
C2–H15 1.250 1.085 -86.8
C3–H16 1.198 1.098 -61.5
C5–H17 1.076 1.097 8.0
C5–H18 1.175 1.099 -45.6
C6–H19 1.138 1.085 -26.0
C7–H20 1.208 1.082 -57.7
C8–H21 1.096 1.089 -6.0
C8–H22 1.000 1.091 81.9
C10–H23 1.333 1.081 -83.7
C11–H24 1.031 1.078 41.5
C11–H25 0.898 1.079 255.1
C12–H26 1.140 1.080 -43.2
C12–H27 1.198 1.078 -66.3

## COP(=O)(OC)OC1CCCCC1

Energy above the relaxed shape: 139.4 kcal/mol

C1: at (2.541, 1.809, 2.653); force (-144.0, 105.4, -92.4)
O2: at (1.739, 0.997, 1.813); force (-21.9, -45.0, -23.3)
P3: at (1.131, 1.374, 0.351); force (301.9, -365.0, 47.0)
O4: at (0.483, 2.483, 0.354); force (-233.8, 393.8, -11.0)
O5: at (2.511, 1.280, -0.488); force (-38.3, 46.7, -62.3)
C6: at (2.276, 2.032, -1.907); force (58.4, 13.1, 53.6)
O7: at (0.435, 0.081, -0.095); force (-69.1, -26.7, 22.4)
C8: at (-1.009, -0.025, 0.510); force (-2.5, 64.3, -28.5)
C9: at (-1.143, -1.245, 1.204); force (52.8, -166.6, 17.2)
C10: at (-0.896, -2.525, 0.043); force (67.4, 44.0, 89.5)
C11: at (-1.891, -2.586, -0.929); force (-13.0, 113.4, -112.5)
C12: at (-1.807, -1.040, -1.678); force (-23.1, -98.7, -2.3)
C13: at (-2.000, -0.001, -0.685); force (137.3, 87.2, -28.3)
H14: at (2.570, 1.424, 3.554); force (28.8, -50.6, 92.3)
H15: at (3.268, 2.177, 2.049); force (74.7, 13.7, -14.8)
H16: at (1.819, 2.767, 2.773); force (39.8, -33.6, 6.2)
H17: at (1.945, 3.123, -1.723); force (2.4, -50.8, -7.3)
H18: at (1.750, 1.380, -2.561); force (-29.6, -4.3, -1.0)
H19: at (3.295, 2.033, -2.353); force (-12.3, 5.2, 16.1)
H20: at (-1.165, 0.832, 1.254); force (6.7, -17.2, -34.3)
H21: at (-2.016, -1.595, 1.812); force (2.6, 30.0, -22.2)
H22: at (-0.294, -1.446, 1.912); force (-13.2, 12.8, -12.8)
H23: at (0.174, -2.494, -0.261); force (-19.1, 15.0, -10.6)
H24: at (-0.919, -3.461, 0.463); force (0.7, -48.2, 55.1)
H25: at (-1.754, -3.273, -1.744); force (-1.4, -13.3, -1.0)
H26: at (-2.867, -2.526, -0.571); force (-38.9, -17.1, 19.1)
H27: at (-0.915, -1.055, -2.206); force (48.4, 8.3, -12.7)
H28: at (-2.529, -1.141, -2.472); force (-19.1, 16.8, -0.4)
H29: at (-1.906, 1.053, -1.077); force (-4.6, -23.8, -1.9)
H30: at (-2.881, -0.078, -0.317); force (-138.0, -8.9, 61.3)

Bond to hydrogen, length, relaxed length, force on H away from its neighbour:
C1–H14 0.980 1.083 105.6
C1–H15 1.014 1.089 67.3
C1–H16 1.206 1.087 -49.9
C6–H17 1.155 1.088 -49.8
C6–H18 1.063 1.088 17.9
C6–H19 1.112 1.083 -17.7
C8–H20 1.146 1.091 -36.1
C9–H21 1.120 1.094 -23.5
C9–H22 1.124 1.089 -20.3
C10–H23 1.113 1.092 -15.1
C10–H24 1.026 1.092 66.5
C11–H25 1.075 1.092 9.1
C11–H26 1.041 1.096 42.0
C12–H27 1.037 1.092 48.0
C12–H28 1.078 1.091 11.5
C13–H29 1.128 1.090 -22.0
C13–H30 0.958 1.094 151.2

## CC(=O)C[C@H](N=O)c1ccncc1

Energy above the relaxed shape: 5.9 kcal/mol

C1: at (1.975, 0.813, 3.082); force (0.4, 3.1, 14.4)
C2: at (0.762, 1.115, 2.264); force (55.6, -46.4, -25.7)
O3: at (-0.094, 1.840, 2.602); force (-56.7, 48.2, 25.4)
C4: at (0.737, 0.460, 0.908); force (-11.9, -17.3, -28.3)
C5: at (-0.679, 0.232, 0.378); force (-11.0, 10.0, 16.7)
N6: at (-1.426, -0.785, 1.236); force (3.3, 0.7, 0.7)
O7: at (-0.774, -1.209, 2.159); force (-3.6, 2.7, -5.1)
C8: at (-0.818, -0.226, -1.047); force (23.5, -7.2, 12.9)
C9: at (-1.405, 0.559, -2.027); force (-7.5, 26.8, 29.0)
C10: at (-1.435, 0.103, -3.319); force (-5.4, 10.2, -10.5)
N11: at (-0.925, -1.056, -3.719); force (3.0, -0.1, -2.5)
C12: at (-0.335, -1.782, -2.779); force (13.9, -32.1, 9.2)
C13: at (-0.236, -1.441, -1.422); force (-32.0, 32.3, -44.9)
H14: at (1.999, 1.448, 3.959); force (0.5, 2.8, 1.7)
H15: at (1.948, -0.216, 3.413); force (-2.7, -7.9, 0.2)
H16: at (2.887, 0.929, 2.518); force (5.7, 2.7, -7.3)
H17: at (1.211, 1.121, 0.194); force (6.8, 8.8, -2.3)
H18: at (1.300, -0.476, 0.848); force (0.1, 3.1, 7.7)
H19: at (-1.259, 1.161, 0.523); force (2.3, -8.8, -0.1)
H20: at (-1.823, 1.555, -1.742); force (7.7, -23.6, -10.1)
H21: at (-1.879, 0.746, -4.057); force (-3.1, -1.8, -9.6)
H22: at (0.096, -2.748, -3.108); force (-7.1, 15.9, 3.2)
H23: at (0.198, -2.094, -0.741); force (18.1, -22.3, 25.0)

Bond to hydrogen, length, relaxed length, force on H away from its neighbour:
C1–H14 1.083 1.085 3.0
C1–H15 1.081 1.090 7.6
C1–H16 1.079 1.090 8.9
C4–H17 1.082 1.093 9.9
C4–H18 1.094 1.090 -3.0
C5–H19 1.105 1.092 -8.6
C9–H20 1.117 1.081 -26.5
C10–H21 1.075 1.081 6.8
C12–H22 1.108 1.082 -17.6
C13–H23 1.039 1.082 38.0

## C=C[C@H](O)N/C=C\[N+](=O)[O-]

Energy above the relaxed shape: 7.1 kcal/mol

C1: at (-0.337, 0.896, 3.076); force (-31.0, -0.4, 83.8)
C2: at (0.384, 0.623, 2.047); force (23.4, -14.8, -35.5)
C3: at (0.014, 1.039, 0.693); force (6.6, 28.6, -54.7)
O4: at (-1.272, 1.606, 0.542); force (2.4, -7.2, 7.6)
N5: at (0.246, -0.042, -0.240); force (-3.6, -64.4, -9.5)
C6: at (0.288, 0.101, -1.606); force (-5.7, 48.1, 48.5)
C7: at (0.296, -0.813, -2.580); force (4.7, 8.3, -32.5)
N8: at (0.253, -2.178, -2.337); force (-2.4, -11.5, 7.2)
O9: at (0.289, -2.928, -3.305); force (-0.1, -6.2, 3.0)
O10: at (0.171, -2.552, -1.154); force (0.7, -9.6, -2.3)
H11: at (-1.255, 1.458, 3.037); force (-1.7, 3.0, -6.2)
H12: at (-0.082, 0.533, 4.094); force (0.2, 7.5, -21.1)
H13: at (1.291, 0.061, 2.096); force (10.0, -5.9, 4.8)
H14: at (0.663, 1.858, 0.337); force (-1.1, -3.2, 7.9)
H15: at (-1.894, 0.927, 0.812); force (-5.9, 0.0, 0.3)
H16: at (0.147, -1.052, 0.064); force (3.3, 40.4, -9.4)
H17: at (0.295, 1.171, -1.866); force (1.5, -14.4, -6.9)
H18: at (0.365, -0.577, -3.644); force (-1.2, 1.7, 15.0)

Bond to hydrogen, length, relaxed length, force on H away from its neighbour:
C1–H11 1.077 1.080 3.2
C1–H12 1.110 1.080 -21.7
C2–H13 1.068 1.083 11.8
C3–H14 1.104 1.092 -5.6
O4–H15 0.960 0.961 3.9
N5–H16 1.059 1.010 -41.5
C6–H17 1.101 1.083 -12.4
C7–H18 1.092 1.074 -14.3